Calculated positions (Å), molecules relaxed and distorted. Atoms in the order of the SMILES, hydrogens last

C#CCCN(C)C(=O)CC1CCC1:

4091 meV higher:
30
positions
C -2.021 -3.742 2.297
C -0.921 -3.390 1.784
C 0.322 -3.277 1.228
C 0.400 -2.718 -0.204
N -0.311 -1.520 -0.375
C -1.722 -1.482 -0.742
C 0.361 -0.410 -0.083
O 1.638 -0.304 0.294
C -0.351 0.849 -0.095
C 0.506 2.133 0.147
C 1.698 2.529 -0.889
C 1.136 3.947 -0.646
C -0.055 3.457 -0.092
H -3.088 -3.718 2.677
H 1.011 -4.056 1.321
H 0.963 -2.482 1.791
H 1.410 -2.665 -0.583
H -0.158 -3.630 -0.737
H -2.274 -1.484 0.158
H -1.885 -2.381 -1.103
H -2.012 -0.911 -1.484
H -1.252 0.966 0.390
H -0.706 0.899 -1.249
H 0.955 1.936 1.111
H 2.643 2.141 -0.663
H 1.346 2.140 -1.957
H 1.893 4.269 0.211
H 1.330 4.620 -1.500
H -0.558 4.111 0.712
H -0.825 3.621 -0.945

Relaxed:
30
positions
C -1.988 -3.628 2.273
C -0.886 -3.435 1.822
C 0.437 -3.201 1.247
C 0.377 -2.778 -0.223
N -0.309 -1.514 -0.427
C -1.729 -1.515 -0.729
C 0.381 -0.380 -0.120
O 1.544 -0.428 0.259
C -0.355 0.936 -0.271
C 0.525 2.119 0.053
C 1.660 2.495 -0.924
C 1.336 3.982 -0.655
C -0.056 3.537 -0.155
H -2.951 -3.805 2.680
H 1.032 -4.112 1.330
H 0.955 -2.423 1.806
H 1.396 -2.672 -0.589
H -0.135 -3.538 -0.812
H -2.342 -1.394 0.164
H -1.983 -2.469 -1.183
H -1.973 -0.728 -1.439
H -1.240 0.925 0.373
H -0.726 1.026 -1.297
H 0.932 2.018 1.058
H 2.656 2.127 -0.699
H 1.396 2.214 -1.946
H 1.940 4.377 0.160
H 1.375 4.674 -1.493
H -0.484 4.046 0.706
H -0.783 3.542 -0.968

C=C/C=C/C=C\C=C\CO:

Relaxed:
22
positions
C -3.528 -0.278 -3.516
C -2.588 0.072 -2.626
C -1.790 -0.881 -1.886
C -0.851 -0.530 -0.984
C -0.065 -1.496 -0.255
C 0.885 -1.225 0.669
C 1.295 0.092 1.108
C 2.253 0.296 2.025
C 2.670 1.652 2.493
O 2.488 1.809 3.895
H -4.103 0.463 -4.049
H -3.735 -1.319 -3.726
H -2.399 1.122 -2.434
H -1.971 -1.934 -2.078
H -0.683 0.525 -0.802
H -0.268 -2.537 -0.481
H 1.397 -2.060 1.133
H 0.808 0.958 0.672
H 2.751 -0.551 2.486
H 2.125 2.421 1.937
H 3.735 1.809 2.326
H 1.573 1.597 4.093

5405 meV higher:
22
positions
C -3.561 -0.331 -3.607
C -2.684 0.198 -2.543
C -1.756 -0.770 -1.904
C -0.846 -0.583 -1.001
C -0.252 -1.465 -0.304
C 0.944 -1.302 0.706
C 1.386 0.098 1.061
C 2.281 0.403 2.114
C 2.581 1.606 2.576
O 2.428 1.918 3.836
H -4.146 0.426 -3.984
H -3.626 -1.376 -3.593
H -2.353 1.166 -2.343
H -1.996 -2.001 -2.021
H -0.806 0.519 -0.850
H -0.235 -2.678 -0.356
H 1.357 -2.042 1.131
H 0.801 0.898 0.671
H 2.726 -0.437 2.443
H 2.127 2.406 1.947
H 3.691 1.831 2.297
H 1.592 1.588 4.169

CO[C@H]1N[C@H]1Br:

Relaxed:
12
positions
C -0.520 0.641 -1.568
O -0.680 -0.436 -0.656
C -0.454 -0.037 0.644
N -0.187 -1.089 1.601
C 0.902 -0.198 1.223
Br 2.305 -0.835 0.097
H -0.708 0.241 -2.558
H 0.493 1.042 -1.521
H -1.238 1.437 -1.354
H -1.101 0.765 0.987
H -0.110 -1.971 1.104
H 1.295 0.437 2.001

499 meV higher:
12
positions
C -0.498 0.617 -1.626
O -0.706 -0.355 -0.659
C -0.446 0.003 0.614
N -0.179 -1.103 1.618
C 0.931 -0.205 1.231
Br 2.390 -0.861 0.092
H -0.688 0.249 -2.540
H 0.555 1.050 -1.501
H -1.153 1.423 -1.333
H -1.068 0.804 0.966
H -0.124 -1.948 1.109
H 1.299 0.453 2.068

CC(=O)C[C@H]1O[C@@H]1[Si](C)(C)C:

1375 meV higher:
27
positions
C -2.742 0.107 3.386
C -1.626 -0.026 2.464
O -0.602 0.764 2.464
C -1.616 -1.116 1.321
C -0.374 -1.089 0.456
O -0.623 -1.719 -0.814
C -0.408 -0.255 -0.729
Si 1.247 0.391 -1.465
C 1.116 0.123 -3.267
C 1.351 2.184 -0.943
C 2.633 -0.719 -0.675
H -3.635 0.155 2.786
H -2.819 -0.872 3.969
H -2.624 0.934 4.057
H -2.550 -0.871 0.783
H -1.684 -2.062 1.856
H 0.534 -1.361 0.998
H -1.407 0.260 -0.977
H 2.022 0.541 -3.888
H 0.294 0.699 -3.706
H 0.945 -0.877 -3.614
H 0.533 2.720 -1.300
H 1.376 2.208 0.108
H 2.309 2.552 -1.376
H 3.550 -0.536 -1.400
H 2.316 -1.750 -0.866
H 2.759 -0.550 0.297

Relaxed:
27
positions
C -2.725 0.090 3.396
C -1.572 0.002 2.431
O -0.624 0.755 2.491
C -1.656 -1.083 1.378
C -0.453 -1.100 0.485
O -0.625 -1.734 -0.775
C -0.419 -0.286 -0.736
Si 1.188 0.341 -1.469
C 1.095 0.169 -3.324
C 1.373 2.129 -0.973
C 2.580 -0.697 -0.789
H -3.663 0.200 2.852
H -2.794 -0.833 3.972
H -2.583 0.931 4.067
H -2.557 -0.928 0.779
H -1.785 -2.046 1.881
H 0.488 -1.326 0.975
H -1.340 0.258 -0.941
H 2.009 0.528 -3.799
H 0.261 0.740 -3.733
H 0.957 -0.876 -3.607
H 0.572 2.740 -1.391
H 1.339 2.231 0.113
H 2.320 2.540 -1.324
H 3.511 -0.486 -1.318
H 2.360 -1.759 -0.910
H 2.745 -0.498 0.270

CC#C/C=C/C=C\C=C/C(C)=O:

1436 meV higher:
24
positions
C -5.627 -2.347 -0.773
C -4.383 -1.912 -0.098
C -3.313 -1.684 0.482
C -2.114 -1.390 1.220
C -1.061 -0.773 0.679
C 0.052 -0.322 1.502
C 1.243 0.212 1.053
C 1.398 0.654 -0.291
C 2.503 1.418 -0.832
C 3.708 1.731 -0.086
C 4.786 2.479 -0.935
O 3.783 1.502 1.080
H -5.713 -1.633 -1.659
H -5.548 -3.298 -1.187
H -6.485 -2.087 -0.132
H -2.166 -1.661 2.349
H -1.143 -0.486 -0.318
H 0.159 -0.738 2.495
H 1.974 0.327 1.803
H 0.591 0.513 -1.062
H 2.498 1.506 -1.848
H 5.021 1.805 -1.808
H 5.512 2.702 -0.276
H 4.279 3.305 -1.272

Relaxed:
24
positions
C -5.584 -2.264 -0.793
C -4.352 -1.950 -0.080
C -3.329 -1.681 0.507
C -2.144 -1.372 1.228
C -1.088 -0.726 0.692
C 0.091 -0.418 1.465
C 1.205 0.220 1.030
C 1.391 0.685 -0.325
C 2.463 1.341 -0.820
C 3.681 1.738 -0.078
C 4.731 2.442 -0.903
O 3.849 1.527 1.109
H -5.728 -1.585 -1.630
H -5.557 -3.281 -1.180
H -6.443 -2.176 -0.130
H -2.108 -1.675 2.269
H -1.141 -0.428 -0.347
H 0.065 -0.731 2.502
H 2.013 0.397 1.722
H 0.590 0.486 -1.026
H 2.448 1.612 -1.868
H 5.046 1.803 -1.728
H 5.584 2.689 -0.279
H 4.313 3.349 -1.338

C=C(C)[C@H]1C(=O)OC[C@@H]1c1ccc([N+](=O)[O-])cc1:

Relaxed:
31
positions
C 1.290 2.635 0.710
C 1.853 1.429 0.628
C 2.716 0.868 1.719
C 1.632 0.576 -0.585
C 2.915 0.136 -1.283
O 3.949 0.724 -1.368
O 2.725 -1.088 -1.842
C 1.390 -1.546 -1.590
C 0.923 -0.767 -0.361
C -0.565 -0.686 -0.185
C -1.385 -0.160 -1.188
C -2.759 -0.083 -1.018
C -3.304 -0.536 0.173
N -4.759 -0.458 0.360
O -5.421 0.008 -0.554
O -5.215 -0.865 1.418
C -2.526 -1.059 1.191
C -1.152 -1.129 0.999
H 0.677 3.026 -0.091
H 1.436 3.263 1.577
H 2.855 1.600 2.509
H 3.697 0.590 1.330
H 2.270 -0.024 2.163
H 1.070 1.151 -1.329
H 0.771 -1.331 -2.463
H 1.430 -2.619 -1.433
H 1.356 -1.240 0.522
H -0.952 0.197 -2.113
H -3.404 0.318 -1.783
H -2.992 -1.397 2.103
H -0.526 -1.534 1.784

6703 meV higher:
31
positions
C 1.257 2.694 0.742
C 1.891 1.509 0.656
C 2.695 0.694 1.789
C 1.659 0.589 -0.493
C 2.992 0.098 -1.305
O 3.975 0.722 -1.447
O 2.845 -1.135 -1.890
C 1.368 -1.411 -1.500
C 0.823 -0.737 -0.362
C -0.513 -0.573 -0.148
C -1.396 -0.144 -1.293
C -2.698 0.023 -0.892
C -3.242 -0.489 0.216
N -4.908 -0.372 0.339
O -5.471 -0.053 -0.749
O -5.209 -0.870 1.369
C -2.453 -1.089 1.218
C -1.252 -1.184 1.046
H 0.571 2.995 0.063
H 1.482 3.351 1.628
H 2.832 1.679 2.471
H 3.705 0.646 1.280
H 2.232 -0.065 2.071
H 1.065 1.293 -1.171
H 0.787 -1.254 -2.544
H 1.427 -2.497 -1.533
H 1.363 -1.348 0.513
H -0.989 0.041 -2.167
H -3.375 0.334 -1.854
H -2.954 -1.478 2.114
H -0.570 -1.577 1.752